## Calculated proton affinities (isolated molecules, 298.15 K, from a machine-learned potential, ±0.02 eV)

### CC#CCN=C(Cc1ccco1)OC

ion formed: atom; proton affinity (eV)
- CC#CC[NH+]=C(Cc1ccco1)OC: N; 10.139
- CC#CCN=C(Cc1ccco1)[OH+]C: O; 8.576

### CCCC(=NCc1ccncc1)OC

- CCCC(=NCc1cc[nH+]cc1)OC: N; 10.053
- CCCC(=[NH+]Cc1ccncc1)OC: N; 9.931
- CCCC(=NCc1ccncc1)[OH+]C: O; 8.113

### CCCN=C(C)OC

- CCC[NH+]=C(C)OC: N; 10.070
- CCCN=C(C)[OH+]C: O; 8.224

### CCN=C(C)OC

- CC[NH+]=C(C)OC: N; 10.050

### CCN=C(CC#N)OC

- CC[NH+]=C(CC#N)OC: N; 9.507
- CCN=C(CC#[NH+])OC: N; 8.288
- CCN=C(CC#N)[OH+]C: O; 7.730

### CCN=C(CC(F)F)OC

- CC[NH+]=C(CC(F)F)OC: N; 9.830